Reaction enthalpies from bond strengths, calculated (isolated molecules, 298.15 K, bond dissociation enthalpies in kJ/mol, ±2 kJ/mol)

N#CCCSCC1CO1 + Cl -> N#CCCl + CSCC1CO1: ΔH 59 kJ/mol
  broken: C-C in N#CCCSCC1CO1 319, Cl-H in Cl 431
  formed: C-Cl in N#CCCl 297, C-H in CSCC1CO1 394

COC(CC(C)C)OC + N -> CC(C)CN + COCOC: ΔH 56 kJ/mol
  broken: C-C in COC(CC(C)C)OC 371, N-H in N 449
  formed: C-N in CC(C)CN 358, C-H in COCOC 406

CNC(=O)CF + N -> CNN + O=CCF: ΔH 223 kJ/mol
  broken: N-C in CNC(=O)CF 420, N-H in N 449
  formed: N-N in CNN 269, C-H in O=CCF 377